Heats of reaction (computed, isolated molecules, 298.15 K, ±3 kJ/mol)

| reaction | type | heat of reaction (kJ/mol) |
| --- | --- | --- |
| C=Cc1c[nH]c2cc(Br)ccc12 + Cl → C=Cc1c[nH]c2cc(Cl)ccc12 + Br | exchange of bromine for chlorine | 5 |
| C=Cc1c[nH]c2cc(Br)ccc12 + Cl → CC(Cl)c1c[nH]c2cc(Br)ccc12 | addition of hydrogen chloride to the C=C bond | -59 |